# Geometry and vibrations (computed, isolated molecules, Å, at the energy minimum)

## C[Si](C)(C)[C@@H]1C[C@H](CCc2ncsn2)[C@H]1NO, C11H21N3OSSi

38
C[Si](C)(C)[C@@H]1C[C@H](CCc2ncsn2)[C@H]1NO C11H21N3OSSi
H 0.4670 1.4465 3.7216
C 0.0472 -1.0088 -2.3397
C -0.5313 -0.1033 1.0502
N 1.3042 1.3478 -0.1982
H -0.9226 4.0314 -3.6534
N 0.0482 2.2196 -3.1868
H -2.3207 -0.9714 -0.0593
H -0.8003 -1.3664 -2.9299
C -0.4352 -0.2852 -1.1031
C 0.9396 -0.1212 -3.2214
H -1.0869 0.8361 1.1247
C 0.1854 1.0137 -3.8370
C 0.9682 0.4810 3.6402
H 1.7486 0.2914 -2.6191
H 0.6243 -1.8881 -2.0419
C -0.6687 3.0208 -3.9335
C 0.8380 -2.3718 2.5716
H 1.2069 0.1410 4.6494
H 0.3480 2.5825 -1.2410
C -1.6768 -1.0674 3.7079
H 1.8273 1.5549 0.6455
N -0.3862 0.8778 -5.0159
H -2.2405 -0.1427 3.8389
H 1.9133 0.6394 3.1168
H 1.3629 -0.7137 -4.0301
H 1.7724 -2.2345 2.0247
H 0.2512 -3.1265 2.0458
H 1.0892 -2.7758 3.5539
C -1.2351 -1.0122 -0.0024
H -2.3202 -1.7773 3.1851
H -0.9207 -2.0545 0.0899
S -1.1484 2.2864 -5.3867
H -1.4666 -1.4743 4.6982
C 0.5814 0.1048 -0.0204
H -0.9856 0.6182 -1.3721
H 1.3489 -0.6731 0.0665
O 0.3781 2.4382 -0.2826
Si -0.1044 -0.7632 2.7437

Vibrational wavenumbers, cm⁻¹: 16, 24, 42, 56, 83, 96, 130, 144, 146, 159, 164, 169, 176, 194, 204, 212, 219, 262, 279, 342, 358, 376, 412, 465, 502, 518, 593, 629, 639, 660, 672, 695, 699, 699, 722, 750, 759, 769, 806, 829, 847, 852, 858, 860, 878, 886, 894, 922, 947, 958, 980, 1004, 1011, 1078, 1086, 1113, 1136, 1149, 1176, 1201, 1233, 1238, 1254, 1266, 1285, 1286, 1288, 1293, 1301, 1328, 1344, 1369, 1379, 1413, 1423, 1444, 1459, 1459, 1460, 1471, 1472, 1477, 1484, 1493, 1501, 1523, 1547, 3013, 3022, 3024, 3024, 3024, 3037, 3047, 3059, 3068, 3078, 3100, 3105, 3106, 3108, 3108, 3110, 3112, 3127, 3230, 3494, 3642
Zero-point energy: 829 kJ/mol
Entropy at 298.15 K (vibrations below 60 cm^-1 counted as 60): 605.8 J/(mol K)
Rotational constants (GHz): 0.943, 0.165, 0.158

## C[Si](C)(C)[C@@H]1C[C@@H](CN)[C@H](/C=N/O)[C@@H]1SC[C@@H]1C[C@@H](S)CC[C@H]1Cl, C17H33ClN2OS2Si

57
C[Si](C)(C)[C@@H]1C[C@@H](CN)[C@H](/C=N/O)[C@@H]1SC[C@@H]1C[C@@H](S)CC[C@H]1Cl C17H33ClN2OS2Si
C -2.6693 -1.0780 -0.4541
C 0.5804 3.8472 -1.1041
H 3.2679 2.6006 1.4706
H 3.0047 -3.9183 0.5594
H 1.0758 2.0476 -2.1831
H -2.4200 3.4351 2.3701
C 1.5658 2.7769 -1.5435
H 1.8820 -3.3674 1.8006
H -0.7238 -5.5269 -0.7943
H -2.7948 -0.3511 -1.2601
H 1.8125 0.6768 1.1998
C -0.7029 -2.4493 0.0842
C 1.8336 4.1576 1.0503
C 2.8500 3.1096 0.6013
H -3.7752 -3.4133 0.6392
H 2.0588 -4.0545 -2.4181
H 2.5469 -2.2155 0.6350
H 1.9796 5.4267 -0.6712
C 1.2648 -3.3450 -2.1767
H 0.9230 -6.0407 -0.4442
N -3.9923 -2.5147 1.0502
C -1.8511 -0.4382 0.6912
H 3.4711 5.8348 1.3828
Cl 2.8329 3.5142 -2.5981
S 2.5609 5.3334 2.2275
C -1.9367 1.0462 0.6875
H -2.4021 -3.1712 -1.1076
C 2.1778 -3.2347 0.7582
C 2.2452 2.0810 -0.3636
C -1.8134 -2.2632 -0.9626
H -1.7465 1.5873 -0.2385
H -1.1628 -2.9315 0.9574
C -4.0625 -1.4818 0.0160
H 0.1751 4.3490 -1.9821
C 1.2062 4.8587 -0.1487
H 0.1268 -0.9748 1.4792
N -2.2051 1.6815 1.7585
H 3.6744 3.6208 0.0997
H -4.6580 -1.7834 -0.8531
H -1.3789 -2.0134 -1.9322
H 0.4534 5.5691 0.1901
H -0.2559 3.3491 -0.6048
H 0.4558 1.7359 0.8257
H 0.4351 -3.5384 -2.8588
H -2.2381 -0.8095 1.6423
H 1.6377 -2.3401 -2.3698
C 0.1480 -5.3236 -0.1692
O -2.1676 3.0716 1.5183
C -0.4249 -1.0112 0.5386
H 3.0509 1.4591 -0.7601
S 0.5936 -0.1243 -0.6901
H -4.5503 -0.6087 0.4536
H -0.1322 -5.5170 0.8676
Si 0.7454 -3.5634 -0.3955
H -4.8885 -2.6176 1.5049
C 1.2743 1.1677 0.3866
H 1.0424 3.6832 1.6376

Vibrational wavenumbers, cm⁻¹: 11, 26, 28, 35, 48, 54, 58, 71, 74, 102, 120, 133, 141, 146, 154, 162, 169, 173, 181, 188, 190, 201, 203, 212, 216, 222, 238, 255, 262, 268, 293, 306, 325, 334, 371, 395, 410, 417, 426, 446, 460, 501, 523, 551, 626, 628, 649, 678, 698, 699, 702, 716, 720, 746, 760, 765, 796, 802, 819, 844, 849, 854, 863, 867, 879, 883, 908, 911, 931, 934, 937, 962, 968, 988, 996, 1016, 1024, 1043, 1057, 1069, 1081, 1085, 1109, 1126, 1149, 1158, 1165, 1168, 1202, 1209, 1220, 1221, 1228, 1254, 1260, 1266, 1271, 1281, 1284, 1285, 1287, 1289, 1293, 1305, 1319, 1330, 1338, 1339, 1349, 1359, 1367, 1376, 1383, 1388, 1390, 1399, 1422, 1442, 1457, 1461, 1463, 1468, 1472, 1477, 1479, 1483, 1495, 1500, 1504, 1510, 1662, 1697, 2692, 2990, 2991, 3022, 3022, 3026, 3034, 3035, 3038, 3041, 3043, 3045, 3049, 3053, 3060, 3066, 3069, 3080, 3094, 3097, 3102, 3103, 3104, 3104, 3105, 3108, 3109, 3110, 3112, 3126, 3511, 3596, 3839
Zero-point energy: 1273 kJ/mol
Entropy at 298.15 K (vibrations below 60 cm^-1 counted as 60): 795.4 J/(mol K)
Rotational constants (GHz): 0.247, 0.101, 0.085

## C[Si](C)(C)[C@@H]1C[C@@H](CO)[C@@H]([Si](C)(C)C)C1, C12H28OSi2

43
C[Si](C)(C)[C@@H]1C[C@@H](CO)[C@@H]([Si](C)(C)C)C1 C12H28OSi2
C 1.3832 -0.5920 4.1621
H -1.3645 0.5911 0.6195
H 1.2227 -0.2399 5.1822
C -1.6342 -0.5931 3.6478
H -0.2805 1.4594 -4.7931
H -2.2627 -1.4473 -2.3077
C 1.5114 -1.7356 -1.3588
H 1.0587 0.4641 -4.2242
C 0.0344 1.8686 2.9559
H -0.7533 2.2529 2.3062
C 0.1639 0.4077 -0.9254
H -1.7441 2.7402 -1.9410
H 0.2341 -1.7772 1.3658
C -1.5779 -1.0795 -3.0736
C 1.5112 -0.3226 -0.7935
H -1.8398 -0.2066 4.6473
H -0.8364 -1.8486 -3.2806
H 0.3714 1.4567 -0.6705
H 2.4763 -1.0627 1.0436
H -2.8182 1.4299 -1.4518
H 1.4269 -1.6820 4.1900
H 2.0396 0.6415 1.0509
Si -0.7773 0.5277 -2.5566
H -1.6673 -1.6827 3.6989
C 0.3162 1.1988 -3.9172
H 0.9868 2.2561 2.5911
C 0.3211 -0.6877 1.3005
H 2.3585 -0.2281 3.8349
O 1.5370 -1.7601 -2.7809
H -0.1291 2.2841 3.9519
Si 0.0247 -0.0021 3.0199
H -2.1641 -0.9198 -3.9809
H 0.6045 -2.2690 -1.0724
H -2.4430 -0.2665 2.9922
C 1.7127 -0.3501 0.7262
H 2.3633 -2.2931 -0.9571
H -2.7457 1.9245 -3.1400
H -1.3191 -0.9941 -0.1104
H 2.3793 -1.3967 -3.0608
H 0.8378 2.1017 -3.5939
C -0.6871 -0.1724 0.2319
C -2.1461 1.7709 -2.2410
H 2.3145 0.2337 -1.2876

Vibrational wavenumbers, cm⁻¹: 16, 36, 53, 79, 84, 118, 122, 130, 137, 143, 151, 156, 158, 163, 170, 184, 189, 191, 208, 212, 215, 228, 269, 285, 290, 332, 343, 366, 471, 543, 567, 632, 641, 675, 679, 695, 697, 699, 700, 729, 741, 761, 763, 779, 787, 855, 857, 860, 863, 867, 873, 889, 912, 949, 958, 980, 986, 1029, 1066, 1088, 1111, 1125, 1170, 1193, 1244, 1262, 1275, 1280, 1282, 1286, 1287, 1290, 1294, 1296, 1309, 1327, 1348, 1373, 1400, 1427, 1458, 1458, 1460, 1460, 1462, 1464, 1470, 1470, 1471, 1475, 1477, 1484, 1495, 1505, 1516, 2972, 3011, 3011, 3016, 3022, 3024, 3025, 3025, 3028, 3028, 3029, 3036, 3070, 3076, 3090, 3100, 3102, 3105, 3105, 3105, 3107, 3107, 3108, 3109, 3109, 3128, 3138, 3837
Zero-point energy: 987 kJ/mol
Entropy at 298.15 K (vibrations below 60 cm^-1 counted as 60): 651.6 J/(mol K)
Rotational constants (GHz): 0.761, 0.265, 0.231

## C[Si](C)(C)[C@@H]1C[C@@H](CO)[C@H]([Si](C)(C)C)C1, C12H28OSi2

43
C[Si](C)(C)[C@@H]1C[C@@H](CO)[C@H]([Si](C)(C)C)C1 C12H28OSi2
H 1.4535 -4.4030 2.0407
Si -0.5356 2.5272 -1.5048
C 0.8274 -3.6442 -1.0882
H -0.7844 1.8696 1.6690
H -2.3831 -0.2239 1.9326
C 2.7010 -1.8187 0.4877
C -0.1994 -0.2746 -0.8571
H -0.6984 1.2941 -3.6525
Si 0.9877 -2.5692 0.4338
C 1.2960 2.8876 -1.6379
H 1.4717 3.7297 -2.3094
H -2.1233 0.1671 4.1988
C -1.4750 -0.4980 2.4826
H -0.6950 -0.6961 -1.7323
H -1.0284 4.2644 0.1964
H -1.2827 4.8936 -1.4305
C -1.4136 4.0171 -0.7939
C -0.2414 1.1733 1.0301
H 1.5502 -4.4616 -1.0742
H -1.5391 -1.5615 2.7353
H -0.1694 -4.0832 -1.1550
C -1.2144 2.1456 -3.2060
C -0.8197 1.0481 -0.3856
H -2.2775 1.9040 -3.1602
H 2.9150 -1.2368 -0.4099
H 0.7973 -2.9955 2.8738
H 1.7268 3.1430 -0.6690
H -1.2842 -1.6832 0.3416
H 0.9973 -3.0660 -1.9980
H -1.9051 0.8973 -0.3043
H 3.4565 -2.6032 0.5584
H -0.2737 -4.0625 1.9648
H 1.8458 2.0318 -2.0331
C -0.2649 -0.2576 1.6052
H 0.6158 -0.4222 2.2321
O -1.3411 0.2887 3.6595
H 0.8489 -0.1049 -1.1286
H -2.4849 3.8329 -0.6978
H 2.8264 -1.1619 1.3499
C -0.2963 -1.2037 0.3722
H 0.7931 1.5223 0.9729
C 0.7158 -3.6020 1.9701
H -1.0955 2.9962 -3.8790

Vibrational wavenumbers, cm⁻¹: 19, 36, 37, 56, 76, 90, 124, 134, 143, 150, 157, 159, 161, 169, 173, 184, 185, 187, 198, 208, 223, 231, 251, 255, 297, 319, 334, 411, 456, 487, 539, 630, 636, 674, 675, 696, 698, 699, 700, 737, 744, 759, 764, 792, 810, 840, 858, 860, 860, 862, 877, 888, 902, 930, 953, 1003, 1036, 1037, 1062, 1082, 1121, 1151, 1183, 1196, 1251, 1260, 1263, 1281, 1286, 1286, 1286, 1287, 1293, 1294, 1301, 1335, 1345, 1355, 1372, 1449, 1459, 1459, 1459, 1460, 1461, 1461, 1471, 1471, 1471, 1472, 1477, 1478, 1489, 1503, 1520, 2977, 2980, 2988, 3006, 3021, 3023, 3024, 3024, 3025, 3026, 3026, 3030, 3042, 3082, 3096, 3105, 3106, 3106, 3106, 3106, 3107, 3108, 3108, 3109, 3110, 3110, 3111, 3857
Zero-point energy: 985 kJ/mol
Entropy at 298.15 K (vibrations below 60 cm^-1 counted as 60): 657.9 J/(mol K)
Rotational constants (GHz): 0.619, 0.280, 0.225

## C[Si](C)(C)[C@@H]1C[C@H](CO)[C@@H]([Si](C)(C)C)C1, C12H28OSi2

43
C[Si](C)(C)[C@@H]1C[C@H](CO)[C@@H]([Si](C)(C)C)C1 C12H28OSi2
H -0.5059 -1.8696 1.2189
H -1.6224 0.4501 3.8005
H 3.5319 1.7306 -1.7500
H 2.2366 1.0678 0.6267
H -4.5884 -0.9927 1.0886
C -3.5929 -1.3239 0.7884
H -2.4679 1.5835 -0.2333
H 3.2654 1.8735 -3.4858
H -2.2352 -1.2036 3.7636
H 2.2013 -0.6715 0.2973
H -0.4475 -0.2112 -3.7886
H -1.7923 2.2304 1.2623
Si -2.2715 -0.2020 1.4902
C -0.3789 -0.6811 -0.6003
H -3.3553 0.1544 3.6878
H 0.1783 1.3931 -0.6690
H 0.4558 -0.9938 3.5170
H 1.7819 -2.0536 -2.6572
H -0.2953 1.5417 -3.6756
H 2.2639 2.7910 -2.3626
O 2.2420 -0.0842 3.3995
C 1.2031 -0.8007 2.7483
H 1.5676 -1.7701 2.3869
C 2.7635 1.8333 -2.5177
C 0.2662 0.6140 -3.7990
H -3.5646 -1.3405 -0.3022
C 0.5925 -0.0394 1.5884
H -3.4639 -2.3487 1.1402
Si 1.5445 0.4172 -2.4487
H -0.0107 -1.6269 -1.0061
C -0.5839 -0.8128 0.9374
C 1.5761 0.2192 0.4400
C -2.5323 1.5395 0.8552
C 0.6771 0.4215 -0.7836
H 3.2189 -1.3471 -1.9169
C 2.4587 -1.1985 -2.6852
H 2.9268 0.0959 2.7527
H 2.9630 -1.2104 -3.6529
H 0.2566 0.9314 1.9704
H -3.5191 1.9068 1.1424
C -2.3779 -0.2008 3.3574
H 0.7331 0.6370 -4.7849
H -1.2993 -0.4488 -1.1407

Vibrational wavenumbers, cm⁻¹: 22, 34, 53, 66, 73, 94, 130, 136, 144, 150, 159, 162, 164, 169, 176, 182, 187, 192, 206, 210, 219, 225, 258, 286, 289, 323, 352, 415, 442, 477, 577, 627, 634, 674, 676, 696, 698, 699, 700, 715, 738, 760, 764, 768, 798, 853, 858, 860, 860, 866, 874, 885, 909, 932, 961, 974, 1044, 1066, 1077, 1085, 1107, 1140, 1167, 1203, 1252, 1267, 1273, 1279, 1287, 1287, 1287, 1288, 1294, 1295, 1327, 1338, 1350, 1366, 1384, 1425, 1459, 1459, 1460, 1460, 1460, 1461, 1470, 1471, 1471, 1472, 1477, 1477, 1491, 1507, 1514, 2984, 2988, 2993, 2998, 3011, 3024, 3024, 3024, 3024, 3024, 3026, 3028, 3064, 3074, 3096, 3105, 3106, 3106, 3106, 3107, 3108, 3108, 3108, 3108, 3108, 3109, 3111, 3841
Zero-point energy: 986 kJ/mol
Entropy at 298.15 K (vibrations below 60 cm^-1 counted as 60): 654.3 J/(mol K)
Rotational constants (GHz): 0.605, 0.288, 0.227